Calculated positions (Å), a relaxed molecule. Atoms in no particular order

{"atoms": ["H", "H", "O", "C", "C", "H", "H", "F", "C", "C", "H", "H", "C", "Cl", "H", "H", "H", "C", "H"],
 "positions": [[-1.168, 2.562, 0.317], [-2.159, 0.44, -0.256], [-1.003, -1.24, 1.458], [-1.141, 0.656, -0.579], [-0.535, 1.673, 0.367], [1.038, 2.163, -1.043], [1.714, -2.156, 0.448], [-1.233, 1.253, -1.842], [0.88, 2.101, 0.03], [0.712, -2.585, 0.493], [0.582, -3.202, -0.396], [1.114, 3.061, 0.478], [-0.378, -0.638, -0.761], [2.116, 0.966, 0.671], [-0.587, 1.291, 1.385], [0.607, -3.186, 1.389], [-0.892, -1.241, -1.514], [-0.292, -1.466, 0.503], [0.625, -0.45, -1.146]]}

SMILES: CC(=O)C[C@H](F)CCCl